Proton affinities of COC(C)(O)c1ccncc1, calculated (isolated molecules, 298.15 K, machine-learned potential, ±0.5 kcal/mol)

| ion formed | atom | proton affinity (kcal/mol) |
| --- | --- | --- |
| COC(C)(O)c1cc[nH+]cc1 | N | 226.9 |
| C[OH+]C(C)(O)c1ccncc1 | O | 194.6 |